# Tautomers (calculated, isolated molecules, 298.15 K, ±1.7 kJ/mol)

tautomer A: tautomer B, ΔH (A to B) (kJ/mol), ΔG (A to B) (kJ/mol)
- CS(=O)(=O)C(N)C(=O)O: CS(=O)(=O)C(N)=C(O)O, 47, 50
- CS(=O)(=O)C(N)C(=O)O: CS(=O)(=O)C(=N)C(O)O, 93, 93
- Cc1csc(C(N)=O)n1: Cc1csc(C(=N)O)n1, 51, 54
- C#CCCOOC(C)=O: C#CCCOOC(=C)O, 104, 106